## Geometry, computed (gas phase, Å, at the energy minimum)

### N#C[C@@H]1CC[C@H]1c1ccco1, C9H9NO

Rotational constants (GHz): 2.045, 0.745, 0.631

20
N#C[C@@H]1CC[C@H]1c1ccco1 C9H9NO
C 1.73 -0.67 0.34
H 1.44 -1.61 -0.12
C -1.74 0.53 -2.64
N -0.84 1.62 3.30
C -0.45 0.82 2.57
H -2.32 -1.62 -2.51
C -0.82 1.21 -1.78
H 2.70 -0.36 -0.03
C 0.09 -0.16 1.64
H 0.95 1.37 0.34
H 1.60 -1.66 2.38
H -0.62 -0.97 1.50
H -2.30 0.94 -3.46
H -0.53 2.25 -1.82
C 0.57 0.35 0.24
C -1.78 -0.75 -2.20
C 1.52 -0.71 1.87
H 2.13 0.04 2.38
C -0.37 0.29 -0.89
O -0.95 -0.92 -1.13

### N#CC[C@@H]1CC[C@H]1C#N, C7H8N2

Rotational constants (GHz): 2.528, 1.146, 0.965

17
N#CC[C@@H]1CC[C@H]1C#N C7H8N2
H -1.40 0.90 0.10
N 0.80 2.97 -1.58
C -0.09 -0.54 -1.66
H -1.81 -1.47 -0.52
C -0.23 0.28 1.77
C 0.90 -0.59 2.10
H 0.59 -1.18 -2.23
H -0.18 -1.91 0.04
H 1.52 0.15 -0.36
H -0.80 -0.07 -2.34
C 0.57 0.51 -0.73
H -1.09 -0.04 2.36
N 1.80 -1.29 2.30
H 0.02 1.29 2.08
C -0.78 -1.13 -0.42
C -0.56 0.23 0.29
C 0.72 1.88 -1.21

### N#CC[C@@H]1CC[C@@H]1[C@H]1CO1, C8H11NO

Rotational constants (GHz): 2.323, 0.865, 0.673

21
N#CC[C@@H]1CC[C@@H]1[C@H]1CO1 C8H11NO
H 1.08 -1.09 -2.03
H 0.86 1.85 -1.89
C -0.34 -2.73 0.85
H 1.22 1.57 0.54
N -1.36 3.96 0.41
H 2.35 -0.08 -1.32
C 1.29 -0.30 -1.31
H 1.49 -0.82 0.89
H -0.55 0.79 -1.82
H -1.00 -3.53 0.55
C 0.44 0.99 -1.39
H -0.84 1.23 1.92
C 0.38 0.99 0.15
H -1.14 -1.32 -0.61
H -1.75 0.84 0.48
C -0.90 1.41 0.85
C -0.41 -1.43 0.19
H 0.59 -3.03 1.32
C 0.77 -0.51 0.14
C -1.17 2.83 0.62
O -1.00 -1.62 1.48

### N#CC[C@@H]1CC[C@H]1[C@@H]1CO1, C8H11NO

Rotational constants (GHz): 1.861, 0.989, 0.789

21
N#CC[C@@H]1CC[C@H]1[C@@H]1CO1 C8H11NO
H -1.97 -2.43 0.03
C 0.42 0.99 -0.11
H 2.41 0.17 -0.46
C 0.75 0.50 -2.51
H -0.00 1.74 0.56
H 1.70 -1.46 1.30
H 0.02 -1.11 -0.51
N 1.23 -0.27 -3.23
O -2.51 -0.38 0.03
H 2.44 1.36 0.85
C 0.17 1.43 -1.54
C 1.84 0.60 0.36
H -3.06 -1.90 1.41
H -1.55 0.04 1.87
H -0.90 1.50 -1.73
C -0.06 -0.41 0.33
H 0.61 2.42 -1.72
C -2.31 -1.64 0.68
C -1.41 -0.51 0.94
C 1.19 -0.50 1.23
H 0.98 -0.14 2.23

### N#CC[C@@H]1CC[C@@H]1CO, C7H11NO

Rotational constants (GHz): 2.101, 1.545, 1.158

20
N#CC[C@@H]1CC[C@@H]1CO C7H11NO
H -2.43 -1.12 -0.40
C -1.56 -0.48 -0.42
C -0.41 -0.80 0.56
H -1.19 -0.41 -1.45
C 0.80 1.42 -0.03
H 0.66 1.17 -1.09
O 2.09 1.00 0.42
H 1.56 -1.63 0.85
H -0.09 1.00 1.86
H -1.81 1.77 -0.42
H -2.42 0.94 1.02
H 0.41 -2.73 0.10
H 2.72 1.16 -0.29
C -0.24 0.72 0.81
C 1.28 -1.37 -1.19
H -0.83 -1.24 1.47
N 1.68 -1.11 -2.24
C -1.66 0.91 0.24
C 0.75 -1.69 0.13
H 0.68 2.50 0.08

### N#CC[C@@H]1CC[C@@H]1N, C6H10N2

Rotational constants (GHz): 3.962, 1.422, 1.204

18
N#CC[C@@H]1CC[C@@H]1N C6H10N2
H 0.30 -0.03 1.74
H 0.41 2.36 1.03
H -1.88 -0.02 -1.22
C -0.22 1.65 0.49
H -1.09 -1.20 -2.00
H 2.51 -0.15 0.62
H -0.20 1.91 -0.56
H 1.20 -2.28 0.44
H 1.77 0.42 -0.90
C 1.61 -0.17 0.00
H -1.13 -1.51 0.48
C 0.97 -1.54 -0.32
C 0.28 0.23 0.68
C -1.60 1.78 0.97
H 1.16 -1.95 -1.31
N -2.70 1.83 1.33
C -0.42 -0.91 -0.10
N -0.96 -0.42 -1.36